**Conformers of CN(C)c1sncc1[Si](C)(C)CNN, calculated (gas phase, atoms numbered as in the SMILES, hydrogens last, ±0.4 kJ/mol)**

conformer: shape | relative energy (kJ/mol)
- 1: C1-N2-C4-S5 -13°; C7-C8-Si9-C10 -111°; C8-Si9-C12-N13 66°; Si9-C12-N13-N14 -178°; C12-N13-N14-H31 33° | 0.0
- 2: C1-N2-C4-S5 11°; C7-C8-Si9-C10 -26°; C8-Si9-C12-N13 49°; Si9-C12-N13-N14 -179°; C12-N13-N14-H31 -85° | 0.2
- 3: C1-N2-C4-S5 -32°; C7-C8-Si9-C10 -129°; C8-Si9-C12-N13 172°; Si9-C12-N13-N14 -178°; C12-N13-N14-H31 -85° | 7.7
- 4: C1-N2-C4-S5 -68°; C7-C8-Si9-C10 114°; C8-Si9-C12-N13 63°; Si9-C12-N13-N14 174°; C12-N13-N14-H31 86° | 8.3